Calculated geometry (gas phase, Å, at the energy minimum)

28
C9H12N2O3S2
C 2.409 -1.730 1.683
H 1.493 1.526 1.918
S -2.089 0.887 -2.271
H 0.928 1.205 -1.655
C -2.150 0.326 0.339
O -0.342 3.411 -1.322
H -2.880 0.549 1.113
H -3.661 -0.801 -0.748
H 1.410 -2.046 -2.093
N 1.158 -1.125 -1.769
C -1.958 1.540 -0.589
S -0.405 2.398 -0.323
H 2.459 -0.300 3.286
O -0.354 2.706 1.069
C 2.061 -1.955 0.357
H 0.171 -0.971 -1.949
C 1.639 0.543 1.498
H -2.315 -1.805 -0.134
N 0.788 1.349 -0.663
O -1.873 -0.693 -1.775
C 1.281 0.313 0.174
H 2.224 -2.926 -0.092
C -2.590 -0.836 -0.543
H -1.206 0.085 0.826
H 2.850 -2.528 2.263
H -2.714 2.311 -0.450
C 2.187 -0.485 2.257
C 1.481 -0.947 -0.410

Structure: Nc1ccccc1NS(=O)(=O)[C@@H]1CCOS1

39
C13H18N2O5S
N -1.130 0.208 -2.671
H -2.546 -0.822 -0.766
H 1.219 0.862 -1.873
O 3.197 1.946 -0.195
C -1.755 -0.192 -0.345
H -4.284 0.446 0.599
H -3.139 0.600 1.930
H -1.843 -0.455 -2.949
H -0.480 -0.639 3.614
H 1.998 -4.763 -3.001
C -0.642 -0.126 -1.365
C 1.898 -3.729 -3.308
H -1.546 1.801 0.431
C 1.301 2.095 2.861
C 0.049 0.299 3.674
H 0.538 -1.691 -0.270
C 0.679 0.916 2.561
O 0.605 0.297 1.339
H -0.387 0.158 -3.358
C 1.108 1.004 0.274
H -2.667 1.668 -0.908
H 1.238 -3.642 -4.166
C -2.334 1.174 0.005
H 2.867 -3.306 -3.558
H 1.874 2.748 2.225
C 0.713 0.394 -1.036
H -1.407 -0.686 0.559
O 1.338 -3.047 -2.178
O 3.189 0.018 0.812
H -3.892 2.038 1.245
C 0.545 -1.102 -1.174
N 2.646 0.984 0.319
H 0.864 2.065 0.321
H -0.165 0.822 5.794
S 1.110 2.462 4.524
O 1.379 -1.167 -3.406
C -3.478 1.061 1.001
C 1.135 -1.737 -2.366
C 0.206 1.040 4.807

Structure: CCC[C@@]1(N)[C@@H]([C@@H](Oc2ccsc2)[N+](=O)[O-])[C@@H]1C(=O)OC

39
C13H18N2O5S
C 1.901 -0.254 2.607
C -4.598 0.602 -2.868
O 0.076 1.548 0.166
C 1.588 -0.108 -0.708
O -1.247 -0.431 -2.080
H -2.236 1.687 -0.487
S -4.421 1.746 -1.606
H 0.957 -0.856 4.459
C 1.288 0.058 3.965
C 0.610 -1.252 -0.907
H 0.012 -0.332 1.622
H 0.421 0.708 3.854
C 1.468 -1.233 0.315
C -0.862 -0.999 -0.885
H 2.321 4.137 -1.125
N 2.567 -2.164 0.225
C 0.903 -0.952 1.689
C -2.482 0.188 -2.077
H 2.002 0.555 4.619
H 1.464 3.734 0.389
O 1.949 2.172 -0.892
N -1.544 -2.369 -0.713
C -2.835 1.217 -1.249
H 2.788 -0.876 2.744
H 0.915 -1.953 -1.673
H -1.196 -0.430 -0.023
H 0.594 -1.906 2.123
H 0.586 3.716 -1.150
H -5.517 0.552 -3.425
C 1.096 1.256 -0.417
C -3.486 -0.175 -3.010
C 1.545 3.530 -0.675
H 2.263 -3.075 0.546
H 2.470 -0.141 -1.326
H -3.372 -0.976 -3.722
H 2.237 0.672 2.133
O -2.198 -2.818 -1.630
O -1.354 -2.906 0.369
H 3.326 -1.872 0.826

Structure: CCC[C@@]1(N)[C@@H]([C@@H](Oc2ccsc2)[N+](=O)[O-])[C@H]1C(=O)OC

39
C13H18N2O5S
N 1.137 1.432 0.484
H 0.277 1.905 0.732
H 4.970 -1.334 -1.372
O -1.339 0.020 3.643
C 1.088 0.049 0.855
H -3.198 0.938 3.656
H 2.336 -1.629 1.260
H -1.962 1.221 -5.919
H 3.067 -0.081 1.638
C -2.311 0.862 4.278
H -1.900 1.855 4.443
H 4.343 -2.378 -0.100
C -1.107 -0.247 -0.514
H -3.208 1.100 -1.557
C 4.478 -1.339 -0.402
C 0.038 -0.485 1.845
O -3.093 -0.797 0.602
H 2.485 -1.084 -1.186
O -0.699 -0.320 -1.827
C 3.144 -0.610 -0.455
C -0.026 -0.802 0.352
S -3.309 1.639 -3.934
H 1.881 1.886 0.999
H 0.318 -1.305 2.488
H -0.205 -0.112 -4.463
H -2.539 0.379 5.220
H -1.441 0.745 -0.219
H 3.286 0.416 -0.794
H 0.226 -1.823 0.093
N -2.342 -1.140 -0.299
C -2.674 0.981 -2.484
O -2.456 -2.131 -0.990
O -1.319 1.489 1.950
C -1.105 0.355 -4.096
C -0.936 0.450 2.445
C -2.003 1.038 -4.859
C -1.498 0.329 -2.731
H 5.152 -0.870 0.316
C 2.448 -0.603 0.901

Structure: CCC[C@@]1(N)[C@H]([C@@H](Oc2ccsc2)[N+](=O)[O-])[C@@H]1C(=O)OC

31
C14H13NOS2
H -2.017 2.851 -1.563
H -2.198 -2.171 2.426
S 0.135 0.055 1.985
H 1.033 -4.235 1.159
N 1.317 3.821 0.115
H 0.360 0.758 -3.381
H 0.253 -3.957 -0.393
H 0.422 -0.814 -2.559
C 1.365 0.011 0.762
H -1.871 -3.595 0.572
C -0.402 0.789 -1.418
C 0.598 -2.165 0.798
C -0.216 -1.596 1.735
C 0.285 -3.627 0.645
H 0.681 5.769 0.057
C -1.187 -2.564 2.338
H -1.548 5.237 -0.929
C -0.121 2.159 -0.868
H -0.860 -2.867 3.335
H 1.603 0.476 -2.166
H 2.235 -1.469 -0.543
C 1.048 2.555 -0.200
O -1.448 0.230 -1.170
C 0.410 4.751 -0.188
C -0.823 4.456 -0.753
C -1.084 3.138 -1.096
H -1.261 -4.701 1.799
S 2.301 1.434 0.377
C 0.572 0.255 -2.435
C 1.515 -1.248 0.231
C -1.099 -3.734 1.327

Structure: CC(=O)c1cccnc1Sc1cc2c(s1)CCC2

27
C8H15NO3
H 0.610 -0.444 -2.453
C 0.743 0.100 1.403
H 1.338 0.981 1.160
N 0.438 -0.661 -1.479
H 1.336 -0.691 -1.016
C 1.643 -1.162 1.422
H -2.792 0.732 -4.537
C -0.380 0.374 -0.884
H -1.192 0.903 1.004
H 2.789 -0.284 3.064
H -0.251 -0.645 3.195
O -0.761 1.117 -3.619
H -1.067 -0.838 0.739
H 0.612 0.869 3.533
C -1.755 0.347 -1.554
C 0.620 -0.041 2.937
H 1.045 -2.062 1.272
H 1.952 -1.757 3.587
H -2.213 -0.634 -1.443
C -1.717 0.686 -3.015
O -2.898 0.471 -3.613
H 0.268 1.864 -1.931
H 2.508 -1.197 0.760
C -0.547 0.114 0.608
O 0.179 1.682 -0.989
H -2.410 1.075 -1.072
C 1.902 -0.899 2.920

Structure: N[C@@](O)(CC(=O)O)CC1CCC1